**Conformers of C#Cc1ccc2nc(OC(C)=O)[nH]c2c1, calculated (isolated molecules, atoms numbered as in the SMILES, hydrogens last, ±0.4 kJ/mol)**

{"conformer": "1", "shape": "N7-C8-O9-C10 179°; C8-O9-C10-C11 -180°; hydrogen bond N13-H···O12 2.02 Å", "delta_e_kj_per_mol": 0.0}
{"conformer": "2", "shape": "N7-C8-O9-C10 -37°; C8-O9-C10-C11 -17°", "delta_e_kj_per_mol": 17.2}